Conformers, computed (gas phase, atoms numbered as in the SMILES, hydrogens last, machine-learned potential, ±0.4 kJ/mol)

CP(C)c1ncnc2ccccc12

conformer: shape; relative energy (kJ/mol)
1: C1-P2-C4-N5 -107°; 0.0
2: C1-P2-C4-N5 49°; 2.8
3: C1-P2-C4-N5 128°; 27.2

CP(C)c1ncncn1

1: C1-P2-C4-N5 40°; 0.0
2: C1-P2-C4-N5 130°; 13.5

CP(C)c1ncnn1C(=O)O

conformer: shape | relative energy (kJ/mol)
1: C1-P2-C4-N5 11°; N7-N8-C9-O10 -179°; N8-C9-O11-H19 0°; hydrogen bond O11-H···N7 1.98 Å | 0.0
2: C1-P2-C4-N5 9°; N7-N8-C9-O10 -176°; N8-C9-O11-H19 -180° | 14.1
3: C1-P2-C4-N5 128°; N7-N8-C9-O10 180°; N8-C9-O11-H19 0°; hydrogen bond O11-H···N7 1.91 Å | 17.3
4: C1-P2-C4-N5 -4°; N7-N8-C9-O10 -6°; N8-C9-O11-H19 177° | 25.1

CP(C)c1nn(C#N)cc1C(=O)O

1: C1-P2-C4-N5 -112°; C9-C10-C11-O12 176°; C10-C11-O13-H21 -180° | 0.0
2: C1-P2-C4-N5 -7°; C9-C10-C11-O12 -3°; C10-C11-O13-H21 178° | 4.5
3: C1-P2-C4-N5 128°; C9-C10-C11-O12 -180°; C10-C11-O13-H21 180° | 11.0
4: C1-P2-C4-N5 52°; C9-C10-C11-O12 0°; C10-C11-O13-H21 0° | 13.0

CP(C)c1nn[nH]c1C(=O)OCn1nnc([N+](=O)[O-])n1

1: C1-P2-C4-N5 5°; N7-C8-C9-O10 1°; C8-C9-O11-C12 178°; C9-O11-C12-N13 -83°; O11-C12-N13-N14 120° | 0.0
2: C1-P2-C4-N5 6°; N7-C8-C9-O10 0°; C8-C9-O11-C12 178°; C9-O11-C12-N13 -176°; O11-C12-N13-N14 -103° | 0.4
3: C1-P2-C4-N5 -108°; N7-C8-C9-O10 0°; C8-C9-O11-C12 -175°; C9-O11-C12-N13 104°; O11-C12-N13-N14 97° | 0.5
4: C1-P2-C4-N5 6°; N7-C8-C9-O10 1°; C8-C9-O11-C12 180°; C9-O11-C12-N13 -177°; O11-C12-N13-N14 86° | 1.4
5: C1-P2-C4-N5 -101°; N7-C8-C9-O10 -15°; C8-C9-O11-C12 159°; C9-O11-C12-N13 -117°; O11-C12-N13-N14 -92° | 1.9

CP(C)c1nnc(C(=O)O[C@@H]2C[C@@H]2Br)c2ccccc12

1: C1-P2-C4-N5 -105°; N6-C7-C8-O9 136°; C7-C8-O10-C11 -177°; C8-O10-C11-C12 153° | 0.0
2: C1-P2-C4-N5 103°; N6-C7-C8-O9 137°; C7-C8-O10-C11 -177°; C8-O10-C11-C12 154° | 0.3
3: C1-P2-C4-N5 53°; N6-C7-C8-O9 -151°; C7-C8-O10-C11 -174°; C8-O10-C11-C12 154° | 5.8
4: C1-P2-C4-N5 -106°; N6-C7-C8-O9 137°; C7-C8-O10-C11 175°; C8-O10-C11-C12 -99° | 8.4